Computed electron affinities of radicals (isolated molecules, 298.15 K, ±2 kJ/mol)

radical: anion | electron affinity (kJ/mol)
- [O]c1ccc2c(Br)c[nH]c2c1: [O-]c1ccc2c(Br)c[nH]c2c1 | 215.8
- [CH2]C(=O)NCSCNC(C)=O: [CH2-]C(=O)NCSCNC(C)=O | 229.7
- Oc1ccc2c(c1)[N]C=C2Br: Oc1ccc2c(Br)c[n-]c2c1 | 250.1
- CC(=O)[N]CSCNC(C)=O: CC(=O)[N-]CSCNC(C)=O | 338.7